Isomers, calculated (gas phase, 298.15 K)

C8H8F3N7O2S (±4 kJ/mol):

isomer	enthalpy above the lowest of these (kJ/mol)
CN(c1nnsn1)[C@@H]([C@H](O)c1nncnc1O)C(F)(F)F	0.0
CS(=O)(=O)[C@@H](F)n1nncc1/N=C/c1nn[nH]c1C(F)F	177.4

C12H10N2O2 (±1.1 kJ/mol):

isomer	enthalpy above the lowest of these (kJ/mol)
C=C/C=N/OC(=O)Cc1ccc(C#N)cc1	0.0
C=C/C=N\OC(=O)Cc1ccc(C#N)cc1	3.1

C10H15N5O4S (±1.3 kJ/mol):

isomer	enthalpy above the lowest of these (kJ/mol)
O=C(Nc1nnsn1)N[C@@H]1C[C@@H]2C[C@H](CO)CO[C@@H]2O1	0.0
O=C(Nc1nnsn1)N[C@@H]1C[C@H]2C[C@@H](CO)CO[C@H]2O1	2.8
O=C(Nc1nnsn1)N[C@@H]1C[C@@H]2C[C@H](CO)CO[C@H]2O1	24.3
O=C(Nc1nnsn1)N[C@@H]1C[C@@H]2C[C@@H](CO)CO[C@H]2O1	26.9

C8H13N (±1.7 kJ/mol):

isomer	enthalpy above the lowest of these (kJ/mol)
cyanomethylcyclohexane, N#CCC1CCCCC1	0.0
C#C[C@H]1CC[C@H](N)CC1	156.6
CC#C[C@@H]1CC[C@@H](N)C1	166.8

C5H10FO4P (±0.9 kJ/mol):

isomer	enthalpy above the lowest of these (kJ/mol)
COP(=O)(OC)O/C=C/CF	0.0
COP(=O)(OC)O/C=C\CF	1.0

C15H27NS (±1.1 kJ/mol):

isomer	enthalpy above the lowest of these (kJ/mol)
CC(C)(C)[C@@H]1CC[C@@H]2[C@H](CS[C@@H]3CCN[C@H]23)C1	0.0
CC(C)(C)[C@@H]1CC[C@@H]2[C@H](CS[C@H]3CCN[C@@H]23)C1	7.6
CC(C)(C)[C@@H]1CC[C@@H]2[C@@H](CS[C@H]3CCN[C@@H]23)C1	15.9
CC(C)(C)[C@@H]1CC[C@@H]2[C@@H](CS[C@@H]3CCN[C@@H]23)C1	28.8

C9H19N2P (±2 kJ/mol):

isomer	enthalpy above the lowest of these (kJ/mol)
CP(C)N1CC[C@@H]2CCNC[C@@H]21	0.0
C=CN(N)C1(P(C)C)CCCC1	158.6

C7H10O (±0.8 kJ/mol):

isomer	enthalpy above the lowest of these (kJ/mol)
C=C/C(C)=C/[C@@H]1CO1	0.0
C=C/C(C)=C\[C@@H]1CO1	1.9